## Conformers, computed (isolated molecules, atoms numbered as in the SMILES, hydrogens last, ±0.4 kJ/mol)

### CCCC(=O)/C=C\CCc1ccccc1

conformer,shape,ΔE (kJ/mol)
1,C1-C2-C3-C4 176°; C2-C3-C4-O5 0°; C3-C4-C6-C7 138°; C6-C7-C8-C9 -100°; C7-C8-C9-C10 64°,0.0
2,C1-C2-C3-C4 179°; C2-C3-C4-O5 2°; C3-C4-C6-C7 164°; C6-C7-C8-C9 87°; C7-C8-C9-C10 -175°,3.2
3,C1-C2-C3-C4 71°; C2-C3-C4-O5 10°; C3-C4-C6-C7 -166°; C6-C7-C8-C9 -86°; C7-C8-C9-C10 178°,3.4
4,C1-C2-C3-C4 59°; C2-C3-C4-O5 -113°; C3-C4-C6-C7 -177°; C6-C7-C8-C9 116°; C7-C8-C9-C10 -65°,5.3

### OC[C@@H]1[C@@H](Cc2ccccc2Cl)C[C@@H]1Br

conformer,shape,ΔE (kJ/mol)
1,H16-O1-C2-C3 -69°; O1-C2-C3-C4 180°; C3-C4-C5-C6 -71°; C4-C5-C6-C7 100°,0.0
2,H16-O1-C2-C3 77°; O1-C2-C3-C4 45°; C3-C4-C5-C6 170°; C4-C5-C6-C7 75°,0.9
3,H16-O1-C2-C3 -68°; O1-C2-C3-C4 -180°; C3-C4-C5-C6 170°; C4-C5-C6-C7 76°,1.8
4,H16-O1-C2-C3 63°; O1-C2-C3-C4 -85°; C3-C4-C5-C6 -73°; C4-C5-C6-C7 103°,4.5
5,H16-O1-C2-C3 -178°; O1-C2-C3-C4 -69°; C3-C4-C5-C6 170°; C4-C5-C6-C7 75°,6.7

### OC[C@@H]1[C@H](Cc2ccccc2Cl)C[C@@H]1Br

conformer,shape,ΔE (kJ/mol)
1,H16-O1-C2-C3 77°; O1-C2-C3-C4 50°; C3-C4-C5-C6 -172°; C4-C5-C6-C7 98°,0.0
2,H16-O1-C2-C3 78°; O1-C2-C3-C4 46°; C3-C4-C5-C6 71°; C4-C5-C6-C7 -107°,1.5
3,H16-O1-C2-C3 -68°; O1-C2-C3-C4 -179°; C3-C4-C5-C6 -178°; C4-C5-C6-C7 -80°,6.1
4,H16-O1-C2-C3 -68°; O1-C2-C3-C4 180°; C3-C4-C5-C6 79°; C4-C5-C6-C7 -104°,6.2

### OC[C@@H]1[C@H](Cc2ccccc2Cl)C[C@H]1Br

conformer,shape,ΔE (kJ/mol)
1,H16-O1-C2-C3 71°; O1-C2-C3-C4 -76°; C3-C4-C5-C6 73°; C4-C5-C6-C7 50°,0.0
2,H16-O1-C2-C3 172°; O1-C2-C3-C4 63°; C3-C4-C5-C6 -176°; C4-C5-C6-C7 99°,0.3
3,H16-O1-C2-C3 58°; O1-C2-C3-C4 -71°; C3-C4-C5-C6 -178°; C4-C5-C6-C7 99°,2.0
4,H16-O1-C2-C3 158°; O1-C2-C3-C4 65°; C3-C4-C5-C6 87°; C4-C5-C6-C7 -104°,2.2
5,H16-O1-C2-C3 -47°; O1-C2-C3-C4 180°; C3-C4-C5-C6 -169°; C4-C5-C6-C7 -76°,3.0

### CC(C)(C)c1ncc(OCCNO)c(O)n1

conformer,shape,ΔE (kJ/mol)
1,C1-C2-C5-N6 152°; C7-C8-O9-C10 100°; C8-O9-C10-C11 134°; O9-C10-C11-N12 -66°; C10-C11-N12-O13 -79°,0.0
2,C1-C2-C5-N6 166°; C7-C8-O9-C10 -3°; C8-O9-C10-C11 -177°; O9-C10-C11-N12 62°; C10-C11-N12-O13 57°,8.8
3,C1-C2-C5-N6 0°; C7-C8-O9-C10 -2°; C8-O9-C10-C11 -177°; O9-C10-C11-N12 64°; C10-C11-N12-O13 57°,12.5
4,C1-C2-C5-N6 79°; C7-C8-O9-C10 -59°; C8-O9-C10-C11 -125°; O9-C10-C11-N12 58°; C10-C11-N12-O13 54°,14.1
5,C1-C2-C5-N6 165°; C7-C8-O9-C10 -4°; C8-O9-C10-C11 -180°; O9-C10-C11-N12 -68°; C10-C11-N12-O13 172°,18.1

### CN[C@@]1(C(C)(C)C)CNC[C@H]2CCCNC[C@H]21

conformer,shape,ΔE (kJ/mol)
1,C1-N2-C3-C4 -58°; N2-C3-C4-C5 -159°; N2 on C3 axial; C4 on C3 equatorial; C12 on C11 axial; C16 on C17 equatorial; hydrogen bond N2-H···N15 2.07 Å,0.0
2,C1-N2-C3-C4 -63°; N2-C3-C4-C5 84°; N2 on C3 axial; C4 on C3 equatorial; C12 on C11 axial; C16 on C17 equatorial,7.2
3,C1-N2-C3-C4 -63°; N2-C3-C4-C5 -37°; N2 on C3 equatorial; C4 on C3 axial; C12 on C11 equatorial; C16 on C17 axial,19.1